Bond dissociation enthalpy by substituent (calculated, isolated molecules, 298.15 K, ±2 kJ/mol):

substituent: molecule; product; bond dissociation enthalpy (kJ/mol)
- dimethylamino: CN(C)c1cccc2ccc(CN)cc12; CN(C)c1cccc2c[c]c(CN)cc12 + [H]; 470
- methoxy: COc1cccc2ccc(CN)cc12; COc1cccc2c[c]c(CN)cc12 + [H]; 471
- cyclopropyl: NCc1ccc2cccc(C3CC3)c2c1; NCc1[c]cc2cccc(C3CC3)c2c1 + [H]; 471
- amino: NCc1ccc2cccc(N)c2c1; NCc1[c]cc2cccc(N)c2c1 + [H]; 471
- isopropyl: CC(C)c1cccc2ccc(CN)cc12; CC(C)c1cccc2c[c]c(CN)cc12 + [H]; 471
- ethyl: CCc1cccc2ccc(CN)cc12; CCc1cccc2c[c]c(CN)cc12 + [H]; 471
- aminomethyl: NCc1ccc2cccc(CN)c2c1; NCc1[c]cc2cccc(CN)c2c1 + [H]; 471
- methyl: Cc1cccc2ccc(CN)cc12; Cc1cccc2c[c]c(CN)cc12 + [H]; 471
- tert-butyl: CC(C)(C)c1cccc2ccc(CN)cc12; CC(C)(C)c1cccc2c[c]c(CN)cc12 + [H]; 471
- vinyl: C=Cc1cccc2ccc(CN)cc12; C=Cc1cccc2c[c]c(CN)cc12 + [H]; 471
- hydroxymethyl: NCc1ccc2cccc(CO)c2c1; NCc1[c]cc2cccc(CO)c2c1 + [H]; 471
- acetoxy: CC(=O)Oc1cccc2ccc(CN)cc12; CC(=O)Oc1cccc2c[c]c(CN)cc12 + [H]; 472
- ethynyl: C#Cc1cccc2ccc(CN)cc12; C#Cc1cccc2c[c]c(CN)cc12 + [H]; 472
- acetyl: CC(=O)c1cccc2ccc(CN)cc12; CC(=O)c1cccc2c[c]c(CN)cc12 + [H]; 472
- methylsulfonyl: CS(=O)(=O)c1cccc2ccc(CN)cc12; CS(=O)(=O)c1cccc2c[c]c(CN)cc12 + [H]; 472
- carboxy: NCc1ccc2cccc(C(=O)O)c2c1; NCc1[c]cc2cccc(C(=O)O)c2c1 + [H]; 472
- chloro: NCc1ccc2cccc(Cl)c2c1; NCc1[c]cc2cccc(Cl)c2c1 + [H]; 473
- phenyl: NCc1ccc2cccc(-c3ccccc3)c2c1; NCc1[c]cc2cccc(-c3ccccc3)c2c1 + [H]; 473
- trifluoromethyl: NCc1ccc2cccc(C(F)(F)F)c2c1; NCc1[c]cc2cccc(C(F)(F)F)c2c1 + [H]; 473
- nitro: NCc1ccc2cccc([N+](=O)[O-])c2c1; NCc1[c]cc2cccc([N+](=O)[O-])c2c1 + [H]; 474

- methylsulfinyl: CS(=O)c1cccc(CC(N)=O)c1; CS(=O)c1cccc([CH]C(N)=O)c1 + [H]; 358
- aminomethyl: NCc1cccc(CC(N)=O)c1; NCc1cccc([CH]C(N)=O)c1 + [H]; 359
- fluoro: NC(=O)Cc1cccc(F)c1; NC(=O)[CH]c1cccc(F)c1 + [H]; 360
- nitrosooxy: NC(=O)Cc1cccc(ON=O)c1; NC(=O)[CH]c1cccc(ON=O)c1 + [H]; 361
- 2-furyl: NC(=O)Cc1cccc(-c2ccco2)c1; NC(=O)[CH]c1cccc(-c2ccco2)c1 + [H]; 361
- propynyl: CC#Cc1cccc(CC(N)=O)c1; CC#Cc1cccc([CH]C(N)=O)c1 + [H]; 361
- mercapto: NC(=O)Cc1cccc(S)c1; NC(=O)[CH]c1cccc(S)c1 + [H]; 362
- dimethylphosphino: CP(C)c1cccc(CC(N)=O)c1; CP(C)c1cccc([CH]C(N)=O)c1 + [H]; 363
- H: NC(=O)Cc1ccccc1; NC(=O)[CH]c1ccccc1 + [H]; 372
- vinyl: C=Cc1cccc(CC(N)=O)c1; C=Cc1cccc([CH]C(N)=O)c1 + [H]; 372
- dimethylamino: CN(C)c1cccc(CC(N)=O)c1; CN(C)c1cccc([CH]C(N)=O)c1 + [H]; 373

- amino: Nc1nc(Cc2ccccc2)c[nH]1; Nc1nc(Cc2ccccc2)[c][nH]1 + [H]; 503
- isopropyl: CC(C)c1nc(Cc2ccccc2)c[nH]1; CC(C)c1nc(Cc2ccccc2)[c][nH]1 + [H]; 504
- ethynyl: C#Cc1nc(Cc2ccccc2)c[nH]1; C#Cc1nc(Cc2ccccc2)[c][nH]1 + [H]; 504
- cyano: N#Cc1nc(Cc2ccccc2)c[nH]1; N#Cc1nc(Cc2ccccc2)[c][nH]1 + [H]; 504
- chloro: Clc1nc(Cc2ccccc2)c[nH]1; Clc1nc(Cc2ccccc2)[c][nH]1 + [H]; 505
- methyl: Cc1nc(Cc2ccccc2)c[nH]1; Cc1nc(Cc2ccccc2)[c][nH]1 + [H]; 505
- tert-butyl: CC(C)(C)c1nc(Cc2ccccc2)c[nH]1; CC(C)(C)c1nc(Cc2ccccc2)[c][nH]1 + [H]; 505
- aminomethyl: NCc1nc(Cc2ccccc2)c[nH]1; NCc1nc(Cc2ccccc2)[c][nH]1 + [H]; 505
- ethyl: CCc1nc(Cc2ccccc2)c[nH]1; CCc1nc(Cc2ccccc2)[c][nH]1 + [H]; 505
- phenyl: c1ccc(Cc2c[nH]c(-c3ccccc3)n2)cc1; [c]1[nH]c(-c2ccccc2)nc1Cc1ccccc1 + [H]; 506
- acetyl: CC(=O)c1nc(Cc2ccccc2)c[nH]1; CC(=O)c1nc(Cc2ccccc2)[c][nH]1 + [H]; 506
- methoxycarbonyl: COC(=O)c1nc(Cc2ccccc2)c[nH]1; COC(=O)c1nc(Cc2ccccc2)[c][nH]1 + [H]; 506
- methylthio: CSc1nc(Cc2ccccc2)c[nH]1; CSc1nc(Cc2ccccc2)[c][nH]1 + [H]; 506
- trifluoromethyl: FC(F)(F)c1nc(Cc2ccccc2)c[nH]1; FC(F)(F)c1nc(Cc2ccccc2)[c][nH]1 + [H]; 506
- bromo: Brc1nc(Cc2ccccc2)c[nH]1; Brc1nc(Cc2ccccc2)[c][nH]1 + [H]; 507
- acetoxy: CC(=O)Oc1nc(Cc2ccccc2)c[nH]1; CC(=O)Oc1nc(Cc2ccccc2)[c][nH]1 + [H]; 507
- methoxy: COc1nc(Cc2ccccc2)c[nH]1; COc1nc(Cc2ccccc2)[c][nH]1 + [H]; 507
- methylsulfonyl: CS(=O)(=O)c1nc(Cc2ccccc2)c[nH]1; CS(=O)(=O)c1nc(Cc2ccccc2)[c][nH]1 + [H]; 508
- nitro: O=[N+]([O-])c1nc(Cc2ccccc2)c[nH]1; O=[N+]([O-])c1nc(Cc2ccccc2)[c][nH]1 + [H]; 508
- acetamido: CC(=O)Nc1nc(Cc2ccccc2)c[nH]1; CC(=O)Nc1nc(Cc2ccccc2)[c][nH]1 + [H]; 508